Vibrations, calculated (isolated molecules, harmonic):

O=C(Cn1cnnn1)c1c(Cl)c(S)nc2c(CO)nncc12, C11H8ClN7O2S:

Harmonic vibrations (cm^-1): 21, 29, 47, 60, 77, 79, 84, 120, 122, 142, 171, 198, 209, 248, 293, 310, 312, 322, 334, 355, 372, 418, 426, 452, 480, 514, 537, 569, 585, 638, 660, 671, 677, 727, 730, 756, 800, 823, 837, 864, 896, 927, 946, 957, 971, 982, 1028, 1032, 1044, 1077, 1114, 1137, 1171, 1203, 1210, 1239, 1263, 1276, 1282, 1326, 1332, 1336, 1349, 1389, 1414, 1435, 1453, 1458, 1473, 1496, 1506, 1526, 1570, 1616, 1626, 1777, 2709, 3023, 3052, 3090, 3150, 3196, 3291, 3706
Zero-point energy: 5.401 eV
Entropy at 298.15 K (vibrations below 60 cm^-1 counted as 60): 601.4 J/(mol K)
Rotational constants (GHz): 0.331, 0.208, 0.172

O=C(Cn1cnnn1)c1nnc[nH]1, C5H5N7O:

Harmonic vibrations (cm^-1): 15, 31, 72, 91, 145, 178, 302, 310, 333, 502, 530, 616, 664, 687, 714, 726, 728, 836, 862, 868, 956, 961, 979, 999, 1040, 1054, 1086, 1104, 1117, 1170, 1203, 1240, 1292, 1328, 1371, 1421, 1445, 1452, 1466, 1509, 1535, 1564, 1765, 3082, 3144, 3284, 3291, 3652
Zero-point energy: 3.392 eV
Entropy at 298.15 K (vibrations below 60 cm^-1 counted as 60): 430.7 J/(mol K)
Rotational constants (GHz): 3.167, 0.378, 0.358